Addition of water to the C≡N bond with O by substituent (calculated, isolated molecules, 298.15 K, from a machine-learned potential, ±0.7 kcal/mol)

substituent: molecule | product | reaction enthalpy (kcal/mol)
hydroxy: N#CC(CO)c1ccc(N)cc1 | NC(=O)C(CO)c1ccc(N)cc1 | -20.5
mercapto: N#CC(CS)c1ccc(N)cc1 | NC(=O)C(CS)c1ccc(N)cc1 | -19.3
propargyl: C#CCCC(C#N)c1ccc(N)cc1 | C#CCCC(C(N)=O)c1ccc(N)cc1 | -18.3
benzyl: N#CC(CCc1ccccc1)c1ccc(N)cc1 | NC(=O)C(CCc1ccccc1)c1ccc(N)cc1 | -17.8
phenoxy: N#CC(COc1ccccc1)c1ccc(N)cc1 | NC(=O)C(COc1ccccc1)c1ccc(N)cc1 | -19.1